Bond strengths of C1CC2CONC2CS1 (calculated, isolated molecules, 298.15 K, from a machine-learned potential, ±0.02 eV)

bond	radicals formed	bond dissociation enthalpy (eV)
C-H	[CH]1CSCC2NOCC12 + [H] (hydrogen atom)	4.223
C-H	C1C[C]2CONC2CS1 + [H] (hydrogen atom)	4.151
C-H	[CH]1ONC2CSCCC12 + [H] (hydrogen atom)	4.062
C-H	[CH]1CC2CONC2CS1 + [H] (hydrogen atom)	4.056
C-H	[CH]1SCCC2CONC12 + [H] (hydrogen atom)	4.015
C-H	C1CC2CON[C]2CS1 + [H] (hydrogen atom)	3.978
N-H	C1CC2CO[N]C2CS1 + [H] (hydrogen atom)	3.423